## Reaction thermochemistry, computed (isolated molecules, 298.15 K, machine-learned potential, ±0.6 kcal/mol)

reaction: type, reaction enthalpy (kcal/mol), ΔG (kcal/mol)
- C#CCC(=O)NO + [H][H] = C=CCC(=O)NO: hydrogenation of the C#C bond to C=C, -40.0, -31.1
- C#CCC(=O)NO + O = C#CCC(=O)O + NO: hydrolysis of the C(=O)-N bond, 5.3, 3.8
- C#CCC(=O)NO + ClCl = C#CC(Cl)C(=O)NO + Cl: chlorination of a saturated carbon, -21.4, -20.9
- C#CCC(=O)NO + C = C#C + CCC(=O)NO: exchange of groups with methane, 6.3, 6.3
- C#CCC(=O)NO + C = C#CC + CC(=O)NO: exchange of groups with methane, 1.0, -0.3
- OCC1CCCC(O)N1 + ClCl = OCC1CC(Cl)CC(O)N1 + Cl: chlorination of a saturated carbon, -31.3, -31.1
- OCC1CCCC(O)N1 = O=CC1CCCC(O)N1 + [H][H]: loss of hydrogen from the alcohol, 19.0, 10.0
- OCC1CCCC(O)N1 = OCC1CCC=CN1 + O: loss of water, 11.1, -0.6
- OCC1CCCC(O)N1 = C=C1CCCC(O)N1 + O: loss of water, 5.0, -6.6
- OCC1CCCC(O)N1 + C = CC1CCCC(O)N1 + CO: exchange of groups with methane, 6.5, 4.2
- OCC1CCCC(O)N1 = O=C1CCCC(CO)N1 + [H][H]: loss of hydrogen from the alcohol, 2.6, -7.0
- OCC1CCCC(O)N1 + ClCl = OCC1(Cl)CCCC(O)N1 + Cl: chlorination of a saturated carbon, -34.8, -34.7
- C=CC=C(O)CC=C + Cl = C=CCC(O)C(Cl)C=C: addition of hydrogen chloride to the C=C bond, -7.1, 3.8
- C=CC=C(O)CC=C + C=C = C=CCC1(O)C=CCCC1: Diels-Alder reaction with ethylene, -37.0, -22.9
- C=CC=C(O)CC=C + [H][H] = C=CCC(O)CC=C: hydrogenation of the C=C bond, -20.9, -12.5
- C=CC=C(O)CC=C + C=CC=C = C=CCC1(O)CC=CCC1C=C: Diels-Alder reaction with 1,3-butadiene, -33.5, -18.3
- C=CC=C(O)CC=C + BrBr = C=CCC(O)(Br)C(Br)C=C: addition of bromine to the C=C bond, -22.7, -11.0
- C=CC=C(O)CC=C + Br = C=CCC(O)=CC(C)Br: addition of hydrogen bromide to the C=C bond, -15.7, -5.1
- C=CC=C(O)CC=C + Br = C=CCC(O)(Br)CC=C: addition of hydrogen bromide to the C=C bond, -13.6, -2.5
- C=CC=C(O)CC=C + Cl = C=CC=C(O)CC(C)Cl: addition of hydrogen chloride to the C=C bond, -17.6, -6.4
- C=CC1CC(=O)N(S)C1 + Cl = O=C1CC(CCCl)CN1S: addition of hydrogen chloride to the C=C bond, -14.6, -3.7
- C=CC1CC(=O)N(S)C1 + Br = O=C1CC(CCBr)CN1S: addition of hydrogen bromide to the C=C bond, -16.8, -5.7
- C=CC1CC(=O)N(S)C1 + O = CC(O)C1CC(=O)N(S)C1: addition of water to the C=C bond, -11.7, -0.7
- C=CC1CC(=O)N(S)C1 + ClCl = C=CC1CC(=O)N(S)C1Cl + Cl: chlorination of a saturated carbon, -32.7, -32.0
- C=CC1CC(=O)N(S)C1 + C=CC=C = O=C1CC(C2CC=CCC2)CN1S: Diels-Alder reaction with 1,3-butadiene, -39.3, -24.1
- C=CC1CC(=O)N(S)C1 + Cl = CC(Cl)C1CC(=O)N(S)C1: addition of hydrogen chloride to the C=C bond, -16.5, -6.0
- C=CC1CC(=O)N(S)C1 + C = C=C + CC1CC(=O)N(S)C1: exchange of groups with methane, 4.8, 4.0
- C=CC1CC(=O)N(S)C1 + [H][H] = CCC1CC(=O)N(S)C1: hydrogenation of the C=C bond, -29.2, -21.0
- O=C(CO)CC(F)F + ClCl = O=C(CO)CC(F)(F)Cl + Cl: chlorination of a saturated carbon, -27.9, -26.9
- O=C(CO)CC(F)F + ClCl = O=C(CO)C(Cl)C(F)F + Cl: chlorination of a saturated carbon, -23.1, -22.5
- O=C(CO)CC(F)F + CN = CN=C(CO)CC(F)F + O: imine formation with methylamine, -1.0, 0.1
- O=C(CO)CC(F)F + C = CCO + O=CCC(F)F: exchange of groups with methane, 11.1, 8.7
- O=C(CO)CC(F)F + [H][H] = OCC(O)CC(F)F: hydrogenation of the C=O bond, -16.3, -7.6
- O=C(CO)CC(F)F + NO = OCC(CC(F)F)=NO + O: oxime formation, -10.3, -8.9
- O=C(CO)CC(F)F = O=CC(=O)CC(F)F + [H][H]: loss of hydrogen from the alcohol, 24.3, 15.3
- O=C(CO)CC(F)F + C#N = N#CC(O)(CO)CC(F)F: addition of hydrogen cyanide to the carbonyl group, -10.4, 1.2
- O=S(=O)(CS)NCO + ClCl = O=S(=O)(NCO)C(S)Cl + Cl: chlorination of a saturated carbon, -22.5, -22.1
- O=S(=O)(CS)NCO + ClCl = O=S(=O)(CS)NC(O)Cl + Cl: chlorination of a saturated carbon, -29.1, -28.7
- O=S(=O)(CS)NCO = O=CNS(=O)(=O)CS + [H][H]: loss of hydrogen from the alcohol, 11.2, 2.2
- CNC(=O)NCOC + O = CNC(=O)O + COCN: hydrolysis of the C(=O)-N bond, 2.6, 0.8
- CNC(=O)NCOC + ClCl = COCNC(=O)NCCl + Cl: chlorination of a saturated carbon, -30.1, -29.3
- CNC(=O)NCOC + ClCl = CNC(=O)NCOCCl + Cl: chlorination of a saturated carbon, -29.8, -29.2
- CNC(=O)NCOC + O = CN + COCNC(=O)O: hydrolysis of the C(=O)-N bond, 4.4, 3.5
- C#CCC1CS1 + C = C#CC + CC1CS1: exchange of groups with methane, 1.4, 0.4
- C#CCC1CS1 + C = C#C + CCC1CS1: exchange of groups with methane, 5.9, 6.0
- C#CCC1CS1 + OO = C#CCC1CS1=O + O: oxidation of the sulfur atom with hydrogen peroxide, -49.2, -48.0
- C#CCC1CS1 + [H][H] = C=CCC1CS1: hydrogenation of the C#C bond to C=C, -40.8, -31.9
- C#CCC1CS1 + ClCl = C#CCC1(Cl)CS1 + Cl: chlorination of a saturated carbon, -27.1, -26.4
- C#CCC1CS1 + ClCl = C#CCC1SC1Cl + Cl: chlorination of a saturated carbon, -26.8, -26.5